# Bond lengths and angles of C#CCCC#C, computed (isolated molecules, atoms numbered as in the SMILES, hydrogens last)

| bond | length (Å) |
| --- | --- |
| C1#C2 | 1.205 |
| C2-C3 | 1.460 |
| C3-C4 | 1.535 |
| C4-C5 | 1.460 |
| C5#C6 | 1.205 |

| angle | value (degrees) |
| --- | --- |
| C1-C2-C3 | 178.3 |
| C2-C3-C4 | 111.4 |
| C3-C4-C5 | 111.6 |
| C4-C5-C6 | 178.5 |